**Enthalpies of homolysis (calculated, isolated molecules, 298.15 K, ±0.02 eV)**

C[Si](C)(C)c1ccc(F)o1

{"bond": "C-F", "radicals_formed": "C[Si](C)(C)c1cc[c]o1 + [F]", "enthalpy_of_homolysis_ev": 5.659}
{"bond": "C-H", "radicals_formed": "C[Si](C)(C)c1c[c]c(F)o1 + [H]", "enthalpy_of_homolysis_ev": 5.271}
{"bond": "C-H", "radicals_formed": "C[Si](C)(C)c1[c]cc(F)o1 + [H]", "enthalpy_of_homolysis_ev": 5.159}
{"bond": "C-Si", "radicals_formed": "C[Si](C)C + Fc1cc[c]o1", "enthalpy_of_homolysis_ev": 4.990}
{"bond": "C-H", "radicals_formed": "[CH2][Si](C)(C)c1ccc(F)o1 + [H]", "enthalpy_of_homolysis_ev": 4.402}
{"bond": "C-Si", "radicals_formed": "[CH3] + C[Si](C)c1ccc(F)o1", "enthalpy_of_homolysis_ev": 3.986}

O=C1C=CC=CC1c1ccccc1

{"bond": "C-H", "radicals_formed": "O=C1[C]=CC=CC1c1ccccc1 + [H]", "enthalpy_of_homolysis_ev": 4.925}
{"bond": "C-H", "radicals_formed": "O=C1C=CC=CC1c1[c]cccc1 + [H]", "enthalpy_of_homolysis_ev": 4.912}
{"bond": "C-H", "radicals_formed": "O=C1C=CC=CC1c1cc[c]cc1 + [H]", "enthalpy_of_homolysis_ev": 4.896}
{"bond": "C-H", "radicals_formed": "O=C1C=CC=CC1c1c[c]ccc1 + [H]", "enthalpy_of_homolysis_ev": 4.880}
{"bond": "C-H", "radicals_formed": "O=C1C=C[C]=CC1c1ccccc1 + [H]", "enthalpy_of_homolysis_ev": 4.869}
{"bond": "C-H", "radicals_formed": "O=C1C=CC=[C]C1c1ccccc1 + [H]", "enthalpy_of_homolysis_ev": 4.786}
{"bond": "C-H", "radicals_formed": "O=C1C=[C]C=CC1c1ccccc1 + [H]", "enthalpy_of_homolysis_ev": 4.775}
{"bond": "C-C", "radicals_formed": "O=C1[CH]C=CC=C1 + [c]1ccccc1", "enthalpy_of_homolysis_ev": 3.056}
{"bond": "C-H", "radicals_formed": "O=C1C=CC=C[C]1c1ccccc1 + [H]", "enthalpy_of_homolysis_ev": 2.803}

CN(C)CC(N)CN

{"bond": "N-H", "radicals_formed": "CN(C)CC([NH])CN + [H]", "enthalpy_of_homolysis_ev": 4.387}
{"bond": "N-H", "radicals_formed": "CN(C)CC(N)C[NH] + [H]", "enthalpy_of_homolysis_ev": 4.319}
{"bond": "C-H", "radicals_formed": "CN(C)[CH]C(N)CN + [H]", "enthalpy_of_homolysis_ev": 4.032}
{"bond": "C-H", "radicals_formed": "[CH2]N(C)CC(N)CN + [H]", "enthalpy_of_homolysis_ev": 4.025}
{"bond": "C-H", "radicals_formed": "CN(C)CC(N)[CH]N + [H]", "enthalpy_of_homolysis_ev": 3.994}
{"bond": "C-H", "radicals_formed": "CN(C)C[C](N)CN + [H]", "enthalpy_of_homolysis_ev": 3.909}
{"bond": "C-N", "radicals_formed": "CN(C)C[CH]CN + [NH2]", "enthalpy_of_homolysis_ev": 3.808}
{"bond": "C-N", "radicals_formed": "[CH2]C(N)CN(C)C + [NH2]", "enthalpy_of_homolysis_ev": 3.748}
{"bond": "C-N", "radicals_formed": "C[N]C + [CH2]C(N)CN", "enthalpy_of_homolysis_ev": 3.468}
{"bond": "C-N", "radicals_formed": "[CH3] + C[N]CC(N)CN", "enthalpy_of_homolysis_ev": 3.376}
{"bond": "C-C", "radicals_formed": "CN(C)C[CH]N + [CH2]N", "enthalpy_of_homolysis_ev": 3.242}
{"bond": "C-C", "radicals_formed": "[CH2]N(C)C + N[CH]CN", "enthalpy_of_homolysis_ev": 3.209}